Relaxed molecules, computed positions (nm). Atoms in no particular order

C1: at (0.0044, 0.2769, 0.3133)
H2: at (-0.3015, -0.3103, -0.3758)
H3: at (0.2143, 0.0521, -0.0269)
C4: at (0.0115, 0.0628, -0.0731)
H5: at (0.0116, -0.2084, -0.0070)
C6: at (-0.2192, -0.3723, -0.1888)
C7: at (-0.2321, -0.2867, -0.2964)
H8: at (0.3308, 0.1771, 0.1347)
C9: at (0.2444, 0.2801, 0.3019)
F10: at (-0.2939, -0.4840, -0.1852)
C11: at (0.0194, -0.0168, -0.1998)
H12: at (0.1236, -0.0438, -0.2187)
C13: at (-0.0008, 0.2023, 0.1964)
H14: at (-0.0869, 0.0992, -0.0458)
H15: at (-0.1637, -0.1030, -0.3822)
H16: at (-0.1257, -0.4160, -0.0018)
H17: at (-0.0967, 0.1712, 0.1575)
H18: at (0.3400, 0.3097, 0.3424)
C19: at (0.1269, 0.3164, 0.3665)
H20: at (-0.0875, 0.3037, 0.3635)
C21: at (-0.0657, -0.1417, -0.1956)
H22: at (0.1305, 0.3745, 0.4574)
C23: at (-0.1323, -0.3466, -0.0843)
C24: at (-0.0560, -0.2306, -0.0885)
C25: at (0.1168, 0.1660, 0.1297)
H26: at (-0.0133, 0.0447, -0.2839)
C27: at (0.2391, 0.2053, 0.1848)
C28: at (-0.1546, -0.1711, -0.2987)
C29: at (0.1171, 0.0889, 0.0048)

Bonds of each atom but hydrogen, with their lengths:
C1: C13 0.1388, C19 0.1393, H20 0.1081
C4: C11 0.1498, H14 0.1084, C29 0.1338
C6: C7 0.1381, F10 0.1344, C23 0.1383
C7: H2 0.1081, C6 0.1381, C28 0.1392
C9: H18 0.1080, C19 0.1389, C27 0.1391
F10: C6 0.1344
C11: C4 0.1498, H12 0.1093, C21 0.1512, H26 0.1092
C13: C1 0.1388, H17 0.1081, C25 0.1400
C19: C1 0.1393, C9 0.1389, H22 0.1079
C21: C11 0.1512, C24 0.1395, C28 0.1393
C23: C6 0.1383, H16 0.1080, C24 0.1389
C24: H5 0.1082, C21 0.1395, C23 0.1389
C25: C13 0.1400, C27 0.1398, C29 0.1468
C27: H8 0.1082, C9 0.1391, C25 0.1398
C28: C7 0.1392, H15 0.1081, C21 0.1393
C29: H3 0.1087, C4 0.1338, C25 0.1468

Double bond: C4=C29
Aromatic bonds: C1:C13, C1:C19, C6:C7, C6:C23, C7:C28, C9:C19, C9:C27, C13:C25, C21:C24, C21:C28, C23:C24, C25:C27

C4=C29 E: C11 and C25 on opposite sides

SMILES: Fc1ccc(C/C=C/c2ccccc2)cc1

Atoms in the order of the SMILES: F10, C6, C7, C28, C21, C11, C4, C29, C25, C13, C1, C19, C9, C27, C24, C23

H1: at (0.1517, 0.0482, 0.0375)
C2: at (-0.0285, 0.0662, -0.0768)
H3: at (0.0063, 0.1386, -0.1511)
H4: at (0.1469, -0.0538, -0.1060)
H5: at (-0.1892, 0.2017, -0.0074)
C6: at (-0.1017, 0.1447, 0.0284)
H7: at (0.1307, -0.1864, 0.1030)
H8: at (-0.0177, -0.0997, 0.1475)
Br9: at (-0.0597, -0.2634, -0.0338)
H10: at (-0.1013, 0.0035, -0.1286)
C11: at (0.0450, -0.1316, 0.0652)
O12: at (-0.0699, 0.1488, 0.1449)
C13: at (0.0873, -0.0160, -0.0230)

Bonds of each atom but hydrogen, with their lengths:
C2: H3 0.1094, C6 0.1503, H10 0.1092, C13 0.1519
C6: C2 0.1503, H5 0.1104, O12 0.1208
Br9: C11 0.1953
C11: H7 0.1085, H8 0.1083, Br9 0.1953, C13 0.1514
O12: C6 0.1208
C13: H1 0.1092, C2 0.1519, H4 0.1089, C11 0.1514

Double bond: C6=O12

SMILES: O=CCCCBr

Atoms in the order of the SMILES: O12, C6, C2, C13, C11, Br9

H1: at (0.0635, 0.0782, -0.3507)
H2: at (0.1845, 0.1505, -0.2451)
H3: at (0.0445, 0.1560, 0.0564)
C4: at (0.1061, -0.0377, -0.1731)
H5: at (0.0112, -0.0918, -0.1764)
H6: at (0.2241, -0.2194, -0.1867)
B7: at (-0.2378, 0.0111, 0.2931)
H8: at (0.3108, -0.0729, -0.2335)
C9: at (-0.0715, -0.0052, 0.0964)
H10: at (0.1537, -0.1125, 0.0231)
H11: at (0.1912, -0.1429, -0.3422)
N12: at (0.0383, 0.0563, 0.0476)
O13: at (-0.2424, -0.1234, 0.3051)
C14: at (-0.1721, 0.0819, 0.1670)
O15: at (-0.2931, 0.0913, 0.3885)
C16: at (0.1402, -0.0162, -0.0259)
H17: at (-0.3333, 0.0391, 0.4583)
C18: at (0.0906, 0.0947, -0.2465)
H19: at (-0.2536, 0.0991, 0.0959)
H20: at (0.2336, 0.0399, -0.0174)
H21: at (-0.1967, -0.1630, 0.2290)
H22: at (-0.1315, 0.1797, 0.1922)
C23: at (0.2141, -0.1235, -0.2374)
H24: at (0.0132, 0.1569, -0.2016)
O25: at (-0.0879, -0.1266, 0.0838)

Bonds of each atom but hydrogen, with their lengths:
C4: H5 0.1093, C16 0.1526, C18 0.1522, C23 0.1522
B7: O13 0.1351, C14 0.1588, O15 0.1363
C9: N12 0.1350, C14 0.1506, O25 0.1231
N12: H3 0.1003, C9 0.1350, C16 0.1451
O13: B7 0.1351, H21 0.0972
C14: B7 0.1588, C9 0.1506, H19 0.1095, H22 0.1088
O15: B7 0.1363, H17 0.0960
C16: C4 0.1526, H10 0.1089, N12 0.1451, H20 0.1093
C18: H1 0.1089, H2 0.1092, C4 0.1522, H24 0.1090
C23: C4 0.1522, H6 0.1089, H8 0.1092, H11 0.1090
O25: C9 0.1231

Double bond: C9=O25

SMILES: CC(C)CNC(=O)CB(O)O

Atoms in the order of the SMILES: C23, C4, C18, C16, N12, C9, O25, C14, B7, O15, O13

C1: at (0.0141, -0.1202, 0.0870)
H2: at (0.0414, 0.1842, -0.2720)
C3: at (-0.0480, 0.2469, -0.2716)
C4: at (-0.1297, 0.0276, -0.1234)
H5: at (0.0240, 0.0684, 0.3699)
H6: at (0.3450, -0.1269, 0.1661)
Cl7: at (0.3042, 0.0339, 0.3961)
C8: at (0.1496, -0.1503, 0.0778)
H9: at (-0.0304, -0.2093, -0.1029)
C10: at (-0.0307, -0.0411, 0.1928)
O11: at (-0.1613, 0.1729, -0.3125)
C12: at (-0.1922, 0.0665, -0.2348)
H13: at (-0.0365, 0.3275, -0.3433)
H14: at (0.1857, -0.2105, -0.0046)
C15: at (0.1929, -0.0255, 0.2774)
O16: at (-0.1820, -0.0780, -0.0521)
H17: at (-0.0626, 0.2881, -0.1716)
H18: at (-0.1357, -0.0160, 0.1993)
C19: at (-0.0838, -0.1735, -0.0145)
H20: at (-0.1403, -0.2566, 0.0278)
H21: at (-0.2789, 0.0132, -0.2710)
C22: at (0.2398, -0.1038, 0.1731)
C23: at (0.0582, 0.0069, 0.2880)
H24: at (-0.0428, 0.0761, -0.0812)

Bonds of each atom but hydrogen, with their lengths:
C1: C8 0.1391, C10 0.1395, C19 0.1508
C3: H2 0.1092, O11 0.1414, H13 0.1085, H17 0.1091
C4: C12 0.1335, O16 0.1377, H24 0.1081
Cl7: C15 0.1732
C8: C1 0.1391, H14 0.1082, C22 0.1392
C10: C1 0.1395, H18 0.1082, C23 0.1388
O11: C3 0.1414, C12 0.1353
C12: C4 0.1335, O11 0.1353, H21 0.1080
C15: Cl7 0.1732, C22 0.1386, C23 0.1389
O16: C4 0.1377, C19 0.1420
C19: C1 0.1508, H9 0.1093, O16 0.1420, H20 0.1090
C22: H6 0.1079, C8 0.1392, C15 0.1386
C23: H5 0.1080, C10 0.1388, C15 0.1389

Double bond: C4=C12
Aromatic bonds: C1:C8, C1:C10, C8:C22, C10:C23, C15:C22, C15:C23

C12=C4 E: O11 and O16 on opposite sides

SMILES: CO/C=C/OCc1ccc(Cl)cc1

Atoms in the order of the SMILES: C3, O11, C12, C4, O16, C19, C1, C10, C23, C15, Cl7, C22, C8